## Effects of one substituent (calculated, isolated molecules, 298.15 K, machine-learned potential, ±2 kJ/mol)

### Bond dissociation enthalpy

{"substituent": "vinyl", "molecule": "C=CCOCC(C)C", "product": "C=C[CH]OCC(C)C + [H]", "bond_dissociation_enthalpy_kj_per_mol": 337}
{"substituent": "ethynyl", "molecule": "C#CCOCC(C)C", "product": "C#C[CH]OCC(C)C + [H]", "bond_dissociation_enthalpy_kj_per_mol": 351}
{"substituent": "cyano", "molecule": "CC(C)COCC#N", "product": "CC(C)CO[CH]C#N + [H]", "bond_dissociation_enthalpy_kj_per_mol": 368}
{"substituent": "mercapto", "molecule": "CC(C)COCS", "product": "CC(C)CO[CH]S + [H]", "bond_dissociation_enthalpy_kj_per_mol": 394}
{"substituent": "allyl", "molecule": "C=CCCOCC(C)C", "product": "C=CC[CH]OCC(C)C + [H]", "bond_dissociation_enthalpy_kj_per_mol": 398}
{"substituent": "trifluoromethyl", "molecule": "CC(C)COCC(F)(F)F", "product": "CC(C)CO[CH]C(F)(F)F + [H]", "bond_dissociation_enthalpy_kj_per_mol": 401}
{"substituent": "tert-butyl", "molecule": "CC(C)COCC(C)(C)C", "product": "CC(C)CO[CH]C(C)(C)C + [H]", "bond_dissociation_enthalpy_kj_per_mol": 401}
{"substituent": "propargyl", "molecule": "C#CCCOCC(C)C", "product": "C#CC[CH]OCC(C)C + [H]", "bond_dissociation_enthalpy_kj_per_mol": 402}
{"substituent": "hydroxy", "molecule": "CC(C)COCO", "product": "CC(C)CO[CH]O + [H]", "bond_dissociation_enthalpy_kj_per_mol": 402}
{"substituent": "bromo", "molecule": "CC(C)COCBr", "product": "CC(C)CO[CH]Br + [H]", "bond_dissociation_enthalpy_kj_per_mol": 405}
{"substituent": "methoxy", "molecule": "COCOCC(C)C", "product": "CO[CH]OCC(C)C + [H]", "bond_dissociation_enthalpy_kj_per_mol": 407}
{"substituent": "fluoro", "molecule": "CC(C)COCF", "product": "CC(C)CO[CH]F + [H]", "bond_dissociation_enthalpy_kj_per_mol": 414}

{"substituent": "tert-butyl", "molecule": "C=Cc1ccc2cccc(C(C)(C)C)c2c1", "product": "C=Cc1[c]c2c(C(C)(C)C)cccc2cc1 + [H]", "bond_dissociation_enthalpy_kj_per_mol": 452}
{"substituent": "isopropyl", "molecule": "C=Cc1ccc2cccc(C(C)C)c2c1", "product": "C=Cc1[c]c2c(C(C)C)cccc2cc1 + [H]", "bond_dissociation_enthalpy_kj_per_mol": 467}
{"substituent": "aminomethyl", "molecule": "C=Cc1ccc2cccc(CN)c2c1", "product": "C=Cc1[c]c2c(CN)cccc2cc1 + [H]", "bond_dissociation_enthalpy_kj_per_mol": 468}
{"substituent": "ethyl", "molecule": "C=Cc1ccc2cccc(CC)c2c1", "product": "C=Cc1[c]c2c(CC)cccc2cc1 + [H]", "bond_dissociation_enthalpy_kj_per_mol": 469}
{"substituent": "nitro", "molecule": "C=Cc1ccc2cccc([N+](=O)[O-])c2c1", "product": "C=Cc1[c]c2c([N+](=O)[O-])cccc2cc1 + [H]", "bond_dissociation_enthalpy_kj_per_mol": 470}
{"substituent": "methyl", "molecule": "C=Cc1ccc2cccc(C)c2c1", "product": "C=Cc1[c]c2c(C)cccc2cc1 + [H]", "bond_dissociation_enthalpy_kj_per_mol": 471}
{"substituent": "formyl", "molecule": "C=Cc1ccc2cccc(C=O)c2c1", "product": "C=Cc1[c]c2c(C=O)cccc2cc1 + [H]", "bond_dissociation_enthalpy_kj_per_mol": 471}
{"substituent": "hydroxymethyl", "molecule": "C=Cc1ccc2cccc(CO)c2c1", "product": "C=Cc1[c]c2c(CO)cccc2cc1 + [H]", "bond_dissociation_enthalpy_kj_per_mol": 474}
{"substituent": "H", "molecule": "C=Cc1ccc2ccccc2c1", "product": "C=Cc1[c]c2ccccc2cc1 + [H]", "bond_dissociation_enthalpy_kj_per_mol": 475}
{"substituent": "bromo", "molecule": "C=Cc1ccc2cccc(Br)c2c1", "product": "C=Cc1[c]c2c(Br)cccc2cc1 + [H]", "bond_dissociation_enthalpy_kj_per_mol": 475}
{"substituent": "acetoxy", "molecule": "C=Cc1ccc2cccc(OC(C)=O)c2c1", "product": "C=Cc1[c]c2c(OC(C)=O)cccc2cc1 + [H]", "bond_dissociation_enthalpy_kj_per_mol": 475}
{"substituent": "ethynyl", "molecule": "C#Cc1cccc2ccc(C=C)cc12", "product": "C#Cc1cccc2ccc(C=C)[c]c12 + [H]", "bond_dissociation_enthalpy_kj_per_mol": 477}

### Deprotonation enthalpy

{"substituent": "vinyl", "molecule": "C=CC(N)C(=O)NCOC", "product": "C=C[C-](N)C(=O)NCOC", "deprotonation_enthalpy_kj_per_mol": 1477}
{"substituent": "chloro", "molecule": "COCNC(=O)C(N)Cl", "product": "COCNC(=O)[C-](N)Cl", "deprotonation_enthalpy_kj_per_mol": 1531}
{"substituent": "benzyl", "molecule": "COCNC(=O)C(N)Cc1ccccc1", "product": "COCNC(=O)[C-](N)Cc1ccccc1", "deprotonation_enthalpy_kj_per_mol": 1537}
{"substituent": "cyclopropyl", "molecule": "COCNC(=O)C(N)C1CC1", "product": "COCNC(=O)[C-](N)C1CC1", "deprotonation_enthalpy_kj_per_mol": 1552}
{"substituent": "dimethylamino", "molecule": "COCNC(=O)C(N)N(C)C", "product": "COCNC(=O)[C-](N)N(C)C", "deprotonation_enthalpy_kj_per_mol": 1553}
{"substituent": "aminomethyl", "molecule": "COCNC(=O)C(N)CN", "product": "COCNC(=O)[C-](N)CN", "deprotonation_enthalpy_kj_per_mol": 1553}
{"substituent": "tert-butyl", "molecule": "COCNC(=O)C(N)C(C)(C)C", "product": "COCNC(=O)[C-](N)C(C)(C)C", "deprotonation_enthalpy_kj_per_mol": 1555}
{"substituent": "isopropyl", "molecule": "COCNC(=O)C(N)C(C)C", "product": "COCNC(=O)[C-](N)C(C)C", "deprotonation_enthalpy_kj_per_mol": 1559}
{"substituent": "methyl", "molecule": "COCNC(=O)C(C)N", "product": "COCNC(=O)[C-](C)N", "deprotonation_enthalpy_kj_per_mol": 1561}
{"substituent": "fluoro", "molecule": "COCNC(=O)C(N)F", "product": "COCNC(=O)[C-](N)F", "deprotonation_enthalpy_kj_per_mol": 1562}
{"substituent": "amino", "molecule": "COCNC(=O)C(N)N", "product": "COCNC(=O)[C-](N)N", "deprotonation_enthalpy_kj_per_mol": 1563}
{"substituent": "hydroxy", "molecule": "COCNC(=O)C(N)O", "product": "COCNC(=O)[C-](N)O", "deprotonation_enthalpy_kj_per_mol": 1563}